# Computed conformers (isolated molecules, atoms numbered as in the SMILES, hydrogens last, ±0.1 kcal/mol)

## CC[C@@H]1CC[C@@H]2CO[C@@H](/N=C/[C@@]34CCC[C@@H]3C4)C[C@@H](C)[C@@]12F

| conformer | shape | energy above the lowest (kcal/mol) |
| --- | --- | --- |
| 1 | C1-C2-C3-C4 -64°; O8-C9-N10-C11 -1°; N10-C11-C12-C13 168° | 0.00 |
| 2 | C1-C2-C3-C4 -179°; O8-C9-N10-C11 0°; N10-C11-C12-C13 169° | 1.24 |
| 3 | C1-C2-C3-C4 -179°; O8-C9-N10-C11 0°; N10-C11-C12-C13 178° | 1.34 |
| 4 | C1-C2-C3-C4 -60°; O8-C9-N10-C11 -131°; N10-C11-C12-C13 162° | 1.80 |

## CC[C@@H]1CC[C@@H]2N[C@@H]([N+](=O)[O-])OC[C@@H]2C1

| conformer | shape | energy above the lowest (kcal/mol) |
| --- | --- | --- |
| 1 | C1-C2-C3-C4 -60°; N7-C8-N9-O10 108° | 0.00 |
| 2 | C1-C2-C3-C4 -170°; N7-C8-N9-O10 111° | 0.22 |
| 3 | C1-C2-C3-C4 -65°; N7-C8-N9-O10 -179° | 1.02 |
| 4 | C1-C2-C3-C4 60°; N7-C8-N9-O10 2° | 1.82 |
| 5 | C1-C2-C3-C4 -60°; N7-C8-N9-O10 -140°; hydrogen bond N7-H···O11 2.16 Å | 3.01 |